Ladder of single atoms of C and N, C7N10, computed

Start (Å):
N -0.04 0.01 0.03
C -0.02 1.26 -0.02
N -0.06 2.62 0.10
N -0.03 3.89 0.06
C 0.07 5.34 0.04
C -0.11 6.64 0.10
N 0.02 7.87 -0.02
C 2.92 -0.08 0.00
N 2.85 1.28 0.09
N 2.71 2.58 0.03
N 2.87 4.03 -0.01
C 2.72 5.38 -0.04
N 2.86 6.57 0.03
C 2.93 7.94 -0.09
N 1.43 1.47 0.02
N 1.53 4.25 -0.03
C 1.51 6.68 -0.04

Relaxed: C4N4, C2N3, CN and N2
Energy released: 795 kcal/mol, ±2%

Relaxed positions (Å):
N (0.51, 0.99, 0.10); C (-0.24, 1.81, -0.21); N (-1.23, 2.66, -0.59); N (-0.90, 3.87, -0.58); C (-0.82, 5.04, -0.64); C (-0.56, 6.36, -0.66); N (-1.07, 7.55, -0.91); C (2.28, -1.10, 0.79); N (3.40, -1.37, 0.99); N (3.75, 2.06, -0.10); N (2.31, 4.99, -0.70); C (2.78, 5.74, 0.25); N (3.67, 6.72, 0.48); C (4.46, 7.57, 0.68); N (3.71, 2.29, 0.97); N (1.89, 5.01, 0.85); C (0.22, 7.55, -0.50)

Star of single atoms of Be and O, Be15O6

Start (Å):
Be (0.01, 5.04, -0.15); Be (-0.37, 3.64, 0.03); Be (-0.83, 2.18, 0.04); Be (-1.22, 0.88, -0.12); O (-1.78, -0.40, -0.03); Be (-2.19, -1.86, -0.06); Be (-2.58, -3.19, 0.01); Be (-1.28, -2.88, 0.06); Be (-0.14, -2.02, 0.09); Be (1.00, -1.17, 0.01); Be (2.13, -0.33, 0.05); O (3.26, 0.58, 0.09); Be (4.46, 1.44, 0.01); Be (2.11, 1.39, 0.05); O (0.66, 1.49, -0.15); Be (-2.20, 1.58, -0.06); O (-3.62, 1.51, -0.03); O (-3.34, 0.50, -0.15); O (1.24, -2.74, 0.08); Be (2.35, -3.70, 0.04); Be (2.20, -1.67, 0.03)

Relaxed: Be12O5 and Be3O
Energy released: 6369 kJ/mol, ±2%

Heated to 2200 K, 1.5 ps at each temperature: Be15O6

Table of single atoms of F and Li, Li11F11

Start (Å):
F -3.69 -2.38 0.02
Li -1.95 -2.39 -0.14
F -0.12 -2.37 0.06
Li 1.60 -2.40 0.06
F 3.26 -2.42 -0.08
Li 3.60 -1.06 -0.08
F 3.61 0.70 -0.01
Li 3.70 2.47 0.05
F 1.93 2.49 -0.03
Li 0.26 2.36 0.09
F -1.60 2.43 0.03
Li -3.28 2.43 -0.11
F -3.51 1.00 0.01
Li -3.64 -0.68 -0.02
F -3.67 -2.36 -1.82
Li -3.66 -2.46 -3.51
F -3.70 2.46 -1.87
Li -3.62 2.50 -3.60
F 3.62 -2.34 -1.85
Li 3.58 -2.42 -3.63
F 3.62 2.36 -1.83
Li 3.61 2.39 -3.67

Relaxed: Li11F11
Energy released: 16.0 eV, ±2%

Table of single atoms of Si, Si22

Start (Å):
Si (-4.26, -2.78, 0.01); Si (-2.26, -2.68, 0.01); Si (-0.09, -2.86, -0.01); Si (1.85, -2.86, 0.02); Si (3.81, -2.86, 0.01); Si (4.29, -1.07, 0.04); Si (4.29, 0.68, -0.02); Si (4.12, 2.79, -0.02); Si (2.23, 2.85, 0.05); Si (0.10, 2.82, 0.02); Si (-1.86, 2.84, -0.01); Si (-3.75, 2.78, -0.00); Si (-4.18, 1.22, -0.00); Si (-4.17, -0.79, 0.04); Si (-4.27, -2.81, -2.09); Si (-4.17, -2.80, -4.34); Si (-4.26, 2.81, -2.10); Si (-4.18, 2.77, -4.25); Si (4.20, -2.84, -2.21); Si (4.34, -2.82, -4.09); Si (4.22, 2.79, -1.99); Si (4.26, 2.76, -4.21)

Relaxed: Si22
Energy released: 3862 kJ/mol, ±2%